Cube of single atoms of C and N, C17N2, computed

Start (Å):
C 0.02 0.03 0.01
C 1.41 -0.02 0.03
C 2.82 -0.17 -0.01
C 2.91 1.26 -0.09
C 3.03 2.67 -0.07
C 1.86 2.97 -0.06
C 0.58 2.92 0.02
C 0.08 2.11 0.07
C -0.05 0.01 2.20
C 1.97 -0.08 2.97
C 2.94 0.54 2.85
C 2.97 1.89 2.89
C 2.60 2.97 2.99
C 1.32 3.01 3.08
C -0.05 2.80 3.08
C -0.08 1.29 3.01
N 2.96 -0.07 1.48
C 2.97 2.90 1.43
N 0.02 3.00 1.41

Relaxed: C17N2
Energy released: 854 kcal/mol, ±2%

Relaxed positions (Å):
C (-0.22, 0.52, -0.86); C (0.98, 0.40, -0.23); C (2.02, 0.04, 0.64); C (2.04, 1.29, 0.12); C (2.23, 2.69, 0.39); C (1.26, 3.52, -0.22); C (0.22, 3.38, -0.87); C (-0.67, 1.65, -1.22); C (1.25, -0.08, 3.85); C (2.32, -0.22, 2.99); C (3.50, 0.42, 2.63); C (3.43, 1.79, 2.46); C (3.05, 3.07, 2.97); C (2.01, 2.99, 3.89); C (1.17, 2.38, 4.60); C (1.01, 1.07, 4.30); N (2.69, -0.58, 1.70); C (2.93, 2.79, 1.56); N (-0.92, 2.90, -1.41)

Fish of single atoms of O and Si, Si7O8

Start (Å):
O (4.92, -0.00, 0.04); Si (3.34, 0.78, -0.01); O (1.89, 1.57, 0.11); Si (0.19, 2.38, -0.11); O (-1.08, 1.56, -0.05); Si (-2.32, 0.40, -0.02); O (-3.72, -0.81, -0.10); Si (-4.96, -1.68, 0.04); O (-5.03, 0.01, 0.01); Si (-4.90, 1.68, 0.04); O (-3.61, 0.77, 0.12); Si (-1.13, -1.45, -0.05); O (0.34, -2.27, 0.06); Si (1.77, -1.55, 0.08); O (3.35, -0.70, 0.10)

Relaxed: Si7O8
Energy released: 3134 kJ/mol, ±2%

Heart of single atoms of Cl, Cl20

Start (Å):
Cl (-0.03, 2.25, -0.02); Cl (0.89, 3.93, 0.08); Cl (2.68, 5.00, -0.08); Cl (4.80, 4.92, -0.11); Cl (6.33, 3.50, -0.02); Cl (6.89, 1.62, 0.02); Cl (6.16, -0.36, 0.01); Cl (4.98, -2.04, 0.03); Cl (3.34, -3.36, 0.00); Cl (1.89, -4.89, -0.08); Cl (0.45, -6.32, 0.05); Cl (-1.78, -4.72, -0.07); Cl (-3.36, -3.38, -0.08); Cl (-4.84, -1.99, -0.07); Cl (-6.25, -0.34, -0.02); Cl (-6.90, 1.51, 0.03); Cl (-6.28, 3.48, -0.06); Cl (-4.69, 4.84, 0.05); Cl (-2.60, 5.07, 0.00); Cl (-1.00, 3.95, 0.07)

Relaxed: 9 Cl2 and 2 Cl
Energy released: 461 kcal/mol, ±2%

Relaxed positions (Å):
Cl 0.46 0.52 -0.11
Cl 1.41 3.21 -0.05
Cl 3.40 3.17 -0.05
Cl 6.52 4.19 -0.08
Cl 7.86 2.72 -0.07
Cl 9.56 -0.08 -0.00
Cl 7.75 -0.90 0.09
Cl 4.86 -2.27 0.28
Cl 3.46 -0.86 0.12
Cl 1.13 -2.97 -0.24
Cl -0.34 -4.30 -0.44
Cl -2.25 -1.67 -0.11
Cl -3.27 0.02 0.12
Cl -6.23 -0.91 -0.70
Cl -8.18 -1.11 -1.03
Cl -9.67 0.43 0.92
Cl -6.94 2.25 0.78
Cl -5.04 2.77 0.48
Cl -2.02 5.23 -0.09
Cl -1.81 3.25 -0.07

Spring of single atoms of O and Si, Si11O14

Start (Å):
O (2.85, -0.02, -0.02); O (2.15, 1.65, 0.44); O (0.74, 2.65, 0.83); O (-0.98, 2.58, 1.15); Si (-2.40, 1.51, 1.49); O (-2.64, -0.16, 1.91); Si (-2.02, -1.98, 2.21); Si (-0.63, -2.76, 2.71); Si (1.26, -2.54, 2.98); Si (2.57, -1.19, 3.30); O (2.73, 0.48, 3.82); Si (1.96, 2.11, 4.04); Si (0.24, 2.83, 4.41); O (-1.41, 2.37, 4.89); Si (-2.52, 1.09, 5.30); Si (-2.73, -0.67, 5.68); O (-1.64, -2.08, 5.97); Si (0.02, -2.80, 6.30); O (1.59, -2.18, 6.82); O (2.53, -0.81, 7.18); Si (2.64, 1.07, 7.44); O (1.59, 2.31, 7.89); O (-0.10, 2.78, 8.37); O (-1.79, 2.07, 8.75); O (-2.90, 0.54, 9.03)

Relaxed: Si11O10 and 2 O2 (oxygen)
Energy released: 50.1 eV, ±2%